**Computed bonds broken and formed (gas phase, 298.15 K, bond dissociation enthalpies in kcal/mol, from a machine-learned potential, ±0.5 kcal/mol)**

OC(=CC(F)F)CC1CO1 + F → OC(=CF)CC1CO1 + FCF: ΔH 20.8 kcal/mol
  broken: C-C in OC(=CC(F)F)CC1CO1 109.9, F-H in F 136.3
  formed: C-F in OC(=CF)CC1CO1 123.8, C-H in FCF 101.6